# Conformers, computed (gas phase, atoms numbered as in the SMILES, hydrogens last, machine-learned potential, ±0.4 kJ/mol)

## O=CC[C@@H](COc1ccccc1)[C@@H]1CO1

conformer: shape, energy above the lowest (kJ/mol)
1: O1-C2-C3-C4 1°; C2-C3-C4-C5 72°; C3-C4-C5-O6 178°; C4-C5-O6-C7 75°; C5-O6-C7-C8 7°, 0.00
2: O1-C2-C3-C4 4°; C2-C3-C4-C5 70°; C3-C4-C5-O6 61°; C4-C5-O6-C7 -179°; C5-O6-C7-C8 0°, 0.51
3: O1-C2-C3-C4 -3°; C2-C3-C4-C5 -61°; C3-C4-C5-O6 -57°; C4-C5-O6-C7 -179°; C5-O6-C7-C8 178°, 4.36

## O=CC[C@@H](COc1ccccc1)[C@H]1CO1

1: O1-C2-C3-C4 5°; C2-C3-C4-C5 70°; C3-C4-C5-O6 57°; C4-C5-O6-C7 -179°; C5-O6-C7-C8 -2°, 0.00
2: O1-C2-C3-C4 2°; C2-C3-C4-C5 74°; C3-C4-C5-O6 60°; C4-C5-O6-C7 -178°; C5-O6-C7-C8 179°, 0.51
3: O1-C2-C3-C4 4°; C2-C3-C4-C5 71°; C3-C4-C5-O6 -165°; C4-C5-O6-C7 -177°; C5-O6-C7-C8 -3°, 4.35
4: O1-C2-C3-C4 -4°; C2-C3-C4-C5 166°; C3-C4-C5-O6 -58°; C4-C5-O6-C7 -180°; C5-O6-C7-C8 -3°, 4.36
5: O1-C2-C3-C4 119°; C2-C3-C4-C5 170°; C3-C4-C5-O6 -62°; C4-C5-O6-C7 180°; C5-O6-C7-C8 -179°, 4.61

## O=CC[C@@H](CS)C(F)(F)F

1: O1-C2-C3-C4 6°; C2-C3-C4-C5 67°; C3-C4-C5-S6 47°; C4-C5-S6-H17 68°; C3-C4-C7-F8 61°, 0.00
2: O1-C2-C3-C4 3°; C2-C3-C4-C5 65°; C3-C4-C5-S6 45°; C4-C5-S6-H17 -91°; C3-C4-C7-F8 178°, 5.23
3: O1-C2-C3-C4 2°; C2-C3-C4-C5 71°; C3-C4-C5-S6 -144°; C4-C5-S6-H17 72°; C3-C4-C7-F8 -178°, 7.07
4: O1-C2-C3-C4 144°; C2-C3-C4-C5 166°; C3-C4-C5-S6 -67°; C4-C5-S6-H17 -71°; C3-C4-C7-F8 56°, 8.68
5: O1-C2-C3-C4 143°; C2-C3-C4-C5 169°; C3-C4-C5-S6 -67°; C4-C5-S6-H17 82°; C3-C4-C7-F8 177°, 10.13

## O=CC[C@@H](C[N+](=O)[O-])c1ccc(C(F)(F)F)cc1

1: O1-C2-C3-C4 3°; C2-C3-C4-C5 64°; C3-C4-C5-N6 69°; C4-C5-N6-O7 -70°; C3-C4-C9-C10 -50°, 0.00
2: O1-C2-C3-C4 0°; C2-C3-C4-C5 68°; C3-C4-C5-N6 179°; C4-C5-N6-O7 48°; C3-C4-C9-C10 123°, 2.02
3: O1-C2-C3-C4 -10°; C2-C3-C4-C5 166°; C3-C4-C5-N6 -179°; C4-C5-N6-O7 54°; C3-C4-C9-C10 116°, 4.40
4: O1-C2-C3-C4 3°; C2-C3-C4-C5 -58°; C3-C4-C5-N6 -59°; C4-C5-N6-O7 -75°; C3-C4-C9-C10 94°, 4.69
5: O1-C2-C3-C4 128°; C2-C3-C4-C5 180°; C3-C4-C5-N6 -58°; C4-C5-N6-O7 -60°; C3-C4-C9-C10 131°, 7.54

## O=CC[C@@H](C[SiH3])[C@@H]1CO1

1: O1-C2-C3-C4 -3°; C2-C3-C4-C5 -58°; C3-C4-C5-Si6 -55°; C3-C4-C7-C8 135°, 0.00
2: O1-C2-C3-C4 4°; C2-C3-C4-C5 66°; C3-C4-C5-Si6 55°; C3-C4-C7-C8 138°, 1.78
3: O1-C2-C3-C4 134°; C2-C3-C4-C5 175°; C3-C4-C5-Si6 -176°; C3-C4-C7-C8 140°, 3.56
4: O1-C2-C3-C4 132°; C2-C3-C4-C5 177°; C3-C4-C5-Si6 -70°; C3-C4-C7-C8 143°, 5.04
5: O1-C2-C3-C4 -2°; C2-C3-C4-C5 -62°; C3-C4-C5-Si6 -68°; C3-C4-C7-C8 -105°, 5.60

## O=CC[C@@H](C[SiH3])c1ccc(Cl)cc1

1: O1-C2-C3-C4 6°; C2-C3-C4-C5 70°; C3-C4-C5-Si6 -178°; C3-C4-C7-C8 119°, 0.00
2: O1-C2-C3-C4 -11°; C2-C3-C4-C5 166°; C3-C4-C5-Si6 -179°; C3-C4-C7-C8 114°, 0.59
3: O1-C2-C3-C4 -13°; C2-C3-C4-C5 163°; C3-C4-C5-Si6 -76°; C3-C4-C7-C8 104°, 3.55
4: O1-C2-C3-C4 -123°; C2-C3-C4-C5 64°; C3-C4-C5-Si6 -179°; C3-C4-C7-C8 -61°, 3.82
5: O1-C2-C3-C4 133°; C2-C3-C4-C5 177°; C3-C4-C5-Si6 -178°; C3-C4-C7-C8 124°, 4.30